Geometry and vibrations, calculated (isolated molecules, Å, at the energy minimum)

**C[Si](C)(C)[C@@H]1O[C@@H]1S, C5H12OSSi**

Frequencies (harmonic, cm-1): 41, 104, 119, 129, 146, 158, 167, 169, 198, 215, 221, 301, 358, 444, 588, 653, 680, 701, 704, 715, 769, 787, 822, 867, 869, 872, 888, 995, 1081, 1136, 1265, 1286, 1289, 1295, 1328, 1370, 1454, 1461, 1462, 1466, 1472, 1480, 2701, 3028, 3029, 3034, 3071, 3108, 3111, 3113, 3115, 3122, 3135, 3135
Zero-point energy: 99.0 kcal/mol
Entropy at 298.15 K (vibrations below 60 cm^-1 counted as 60): 451.4 J/(mol K)
Rotational constants (GHz): 2.095, 0.963, 0.866

20
C[Si](C)(C)[C@@H]1O[C@@H]1S
C 2.120 -1.065 -0.049
Si 0.359 -0.467 0.123
C -0.761 -1.510 -0.945
C -0.150 -0.498 1.911
C 0.356 1.304 -0.539
O 0.211 2.400 0.424
C -0.790 2.227 -0.544
S -2.390 1.794 0.146
H 2.452 -1.028 -1.087
H 2.215 -2.096 0.294
H 2.802 -0.453 0.542
H -0.482 -1.439 -1.998
H -1.799 -1.195 -0.846
H -0.696 -2.560 -0.657
H -1.200 -0.241 2.036
H 0.442 0.210 2.491
H 0.012 -1.496 2.324
H 1.109 1.543 -1.290
H -0.837 3.005 -1.297
H -2.974 1.565 -1.036

**C[Si](C)(C)[C@@H]1O[C@H]1S, C5H12OSSi**

Frequencies (harmonic, cm-1): 44, 80, 112, 131, 146, 159, 169, 183, 188, 202, 250, 289, 314, 391, 615, 679, 683, 702, 713, 727, 772, 791, 827, 867, 868, 888, 902, 973, 1091, 1144, 1254, 1286, 1290, 1293, 1298, 1375, 1458, 1460, 1462, 1470, 1471, 1479, 2699, 3029, 3029, 3030, 3106, 3111, 3111, 3114, 3114, 3117, 3118, 3139
Zero-point energy: 98.9 kcal/mol
Entropy at 298.15 K (vibrations below 60 cm^-1 counted as 60): 456.0 J/(mol K)
Rotational constants (GHz): 2.532, 0.715, 0.687

20
C[Si](C)(C)[C@@H]1O[C@H]1S
C 1.016 -1.896 0.223
Si -0.179 -0.570 -0.320
C -1.871 -1.287 -0.626
C 0.439 0.314 -1.840
C -0.329 0.688 1.069
O -1.070 1.902 0.713
C 0.301 2.016 1.003
S 0.618 2.962 2.492
H 0.681 -2.378 1.143
H 1.106 -2.670 -0.541
H 2.011 -1.487 0.401
H -1.851 -1.997 -1.455
H -2.581 -0.497 -0.875
H -2.246 -1.810 0.254
H 1.473 0.642 -1.728
H -0.177 1.188 -2.056
H 0.395 -0.347 -2.707
H -0.559 0.362 2.080
H 0.927 2.281 0.159
H 1.897 2.586 2.611